**Conformers (calculated, isolated molecules, atoms numbered as in the SMILES, hydrogens last, ±0.004 eV)**

CSCN(C)C(=O)CNC(C)=O:

{"conformer": "1", "shape": "C1-S2-C3-N4 -67°; S2-C3-N4-C5 -72°; C3-N4-C6-O7 1°; N4-C6-C8-N9 -179°; C6-C8-N9-C10 -180°", "delta_e_ev": 0.000}
{"conformer": "2", "shape": "C1-S2-C3-N4 66°; S2-C3-N4-C5 65°; C3-N4-C6-O7 175°; N4-C6-C8-N9 -178°; C6-C8-N9-C10 -177°", "delta_e_ev": 0.038}
{"conformer": "3", "shape": "C1-S2-C3-N4 66°; S2-C3-N4-C5 63°; C3-N4-C6-O7 172°; N4-C6-C8-N9 -178°; C6-C8-N9-C10 -167°", "delta_e_ev": 0.050}
{"conformer": "4", "shape": "C1-S2-C3-N4 92°; S2-C3-N4-C5 -69°; C3-N4-C6-O7 8°; N4-C6-C8-N9 -178°; C6-C8-N9-C10 179°", "delta_e_ev": 0.101}
{"conformer": "5", "shape": "C1-S2-C3-N4 180°; S2-C3-N4-C5 -79°; C3-N4-C6-O7 -172°; N4-C6-C8-N9 -180°; C6-C8-N9-C10 -175°", "delta_e_ev": 0.102}

NC[C@@H]1N[C@@H]1C1CC1:

{"conformer": "1", "shape": "H9-N1-C2-C3 60°; N1-C2-C3-N4 155°; N4-C5-C6-C7 -8°", "delta_e_ev": 0.000}
{"conformer": "2", "shape": "H9-N1-C2-C3 180°; N1-C2-C3-N4 -78°; N4-C5-C6-C7 111°", "delta_e_ev": 0.011}
{"conformer": "3", "shape": "H9-N1-C2-C3 -66°; N1-C2-C3-N4 152°; N4-C5-C6-C7 114°", "delta_e_ev": 0.017}
{"conformer": "4", "shape": "H9-N1-C2-C3 -177°; N1-C2-C3-N4 155°; N4-C5-C6-C7 -4°", "delta_e_ev": 0.033}
{"conformer": "5", "shape": "H9-N1-C2-C3 176°; N1-C2-C3-N4 153°; N4-C5-C6-C7 172°", "delta_e_ev": 0.075}

NC[C@@H]1N[C@H]1C1CC1:

{"conformer": "1", "shape": "H9-N1-C2-C3 84°; N1-C2-C3-N4 42°; N4-C5-C6-C7 -51°", "delta_e_ev": 0.000}
{"conformer": "2", "shape": "H9-N1-C2-C3 -52°; N1-C2-C3-N4 161°; N4-C5-C6-C7 -51°", "delta_e_ev": 0.046}
{"conformer": "3", "shape": "H9-N1-C2-C3 62°; N1-C2-C3-N4 -75°; N4-C5-C6-C7 -168°", "delta_e_ev": 0.046}
{"conformer": "4", "shape": "H9-N1-C2-C3 175°; N1-C2-C3-N4 162°; N4-C5-C6-C7 -51°", "delta_e_ev": 0.052}
{"conformer": "5", "shape": "H9-N1-C2-C3 -55°; N1-C2-C3-N4 155°; N4-C5-C6-C7 60°", "delta_e_ev": 0.084}